One bond to hydrogen stretched or pressed, calculated positions (Å) and forces (eV/Å, ±0.009). Atoms in the order of the SMILES, hydrogens last

molecule                                        bond    relaxed length (Å)  length (Å)  force on H, away from its neighbour (eV/Å)  energy above the relaxed shape (eV)
CCCc1cccc(F)c1                                  C2–H15  1.092               1.005       3.654                                       0.146
N=C(CC=O)c1ccc(C(F)(F)F)cc1                     C7–H20  1.082               1.407       -4.760                                      1.042
C=CC[C@H]1CC[C@@H](c2ccc([N+](=O)[O-])cc2)C1=O  C6–H28  1.091               1.418       -4.363                                      0.969

# CCCc1cccc(F)c1

21
positions, forces
C -3.092 0.092 -1.256 -0.020 -0.045 -0.075
C -1.889 -0.146 -0.358 0.510 -1.536 -3.028
C -0.599 0.393 -0.976 0.029 -0.075 -0.095
C 0.599 0.167 -0.098 -0.005 -0.010 -0.005
C 0.972 1.112 0.858 -0.007 0.018 -0.008
C 2.057 0.889 1.697 0.019 -0.030 0.001
C 2.794 -0.286 1.600 -0.020 0.022 0.010
C 2.409 -1.213 0.650 -0.010 0.009 -0.015
F 3.112 -2.354 0.538 0.010 -0.023 0.003
C 1.334 -1.014 -0.196 0.000 0.032 0.026
H -4.009 -0.284 -0.804 0.007 -0.002 0.008
H -2.965 -0.406 -2.217 -0.012 0.007 -0.006
H -3.227 1.156 -1.450 -0.002 0.018 0.004
H -1.770 -1.215 -0.164 0.014 -0.035 -0.067
H -2.031 0.290 0.536 -0.519 1.613 3.237
H -0.714 1.461 -1.167 -0.005 0.023 0.001
H -0.439 -0.087 -1.945 0.008 0.024 0.016
H 0.410 2.033 0.938 0.001 0.009 0.006
H 2.338 1.635 2.428 -0.004 -0.001 0.002
H 3.644 -0.486 2.234 0.010 -0.003 0.005
H 1.083 -1.772 -0.925 -0.004 -0.015 -0.017

# N=C(CC=O)c1ccc(C(F)(F)F)cc1

23
positions, forces
N 2.757 1.258 -0.569 0.017 -0.034 0.060
C 1.873 0.850 0.257 0.089 0.021 -0.006
C 2.284 0.730 1.707 -0.016 -0.009 -0.024
C 2.947 -0.612 1.926 -0.033 -0.021 0.044
O 2.507 -1.468 2.653 0.019 0.020 -0.031
C 0.495 0.425 -0.114 0.245 0.283 -0.164
C -0.136 0.986 -1.225 1.768 2.896 -2.144
C -1.408 0.579 -1.597 0.129 0.254 -0.228
C -2.057 -0.405 -0.857 0.058 -0.013 0.044
C -3.451 -0.822 -1.227 -0.017 -0.002 -0.029
F -3.670 -2.113 -0.958 0.014 0.023 -0.003
F -3.701 -0.633 -2.526 0.007 -0.007 0.014
F -4.368 -0.122 -0.546 0.006 0.004 0.007
C -1.444 -0.968 0.255 -0.020 -0.023 0.024
C -0.177 -0.546 0.633 -0.076 0.000 -0.057
H 2.400 1.237 -1.523 -0.023 0.001 -0.002
H 1.445 0.834 2.390 0.000 -0.001 0.010
H 3.027 1.503 1.895 0.006 0.011 0.000
H 3.872 -0.769 1.348 0.008 -0.004 -0.003
H 0.508 1.996 -1.963 -2.182 -3.410 2.503
H -1.895 1.020 -2.453 -0.016 -0.006 0.001
H -1.952 -1.734 0.822 0.002 0.001 0.001
H 0.292 -0.992 1.500 0.014 0.017 -0.014

# C=CC[C@H]1CC[C@@H](c2ccc([N+](=O)[O-])cc2)C1=O

33
positions, forces
C 2.259 1.020 0.868 0.009 0.003 -0.003
C 1.245 1.741 1.346 -0.010 -0.021 0.028
C 0.526 1.419 2.624 -0.002 0.013 0.006
C -0.761 0.620 2.394 0.034 -0.014 -0.017
C -1.792 1.201 1.425 -0.224 -0.150 0.264
C -2.513 -0.030 0.855 -2.174 -1.174 2.402
C -1.410 -1.072 0.667 -0.179 -0.127 0.214
C -0.614 -0.981 -0.620 -0.030 0.070 -0.032
C -0.816 0.021 -1.568 -0.003 0.007 -0.028
C -0.033 0.086 -2.715 -0.016 0.000 0.029
C 0.955 -0.865 -2.897 0.004 -0.008 -0.001
N 1.789 -0.798 -4.102 -0.009 0.016 -0.020
O 1.589 0.122 -4.882 -0.002 -0.009 0.012
O 2.635 -1.667 -4.254 0.011 -0.008 0.003
C 1.182 -1.878 -1.978 -0.029 0.020 0.029
C 0.392 -1.926 -0.840 0.026 -0.023 -0.010
C -0.454 -0.765 1.831 -0.046 0.036 0.021
O 0.406 -1.505 2.236 0.015 -0.019 0.001
H 2.634 0.158 1.404 0.002 -0.001 0.006
H 2.733 1.271 -0.070 0.005 0.002 -0.014
H 0.894 2.594 0.777 -0.003 0.012 -0.015
H 0.280 2.338 3.159 0.006 -0.004 0.000
H 1.174 0.824 3.268 -0.010 0.008 -0.011
H -1.239 0.438 3.362 -0.016 0.004 0.000
H -1.285 1.740 0.624 -0.014 -0.047 -0.071
H -2.476 1.895 1.910 0.021 0.006 -0.022
H -3.072 0.177 -0.054 -0.227 -0.108 0.203
H -3.437 -0.519 1.813 2.841 1.504 -2.950
H -1.765 -2.096 0.777 0.012 0.018 -0.008
H -1.585 0.765 -1.426 0.005 0.000 -0.008
H -0.179 0.855 -3.456 0.001 0.009 -0.010
H 1.962 -2.601 -2.158 0.002 -0.006 0.000
H 0.566 -2.694 -0.100 0.000 -0.008 0.003